Computed isomers of C12H22BrNOS (isolated molecules, 298.15 K, machine-learned potential, ±0.011 eV)

isomer,enthalpy above the lowest of these (eV)
CSCC(C)(C)[C@H]1C[C@H](Br)C[C@H]1NC(C)=O,0.264
CSCC(C)(C)[C@H]1C[C@@H](Br)C[C@H]1NC(C)=O,0.177
CSCC(C)(C)[C@H]1C[C@@H](Br)C[C@@H]1NC(C)=O,0.096
CSCC(C)(C)[C@H]1C[C@H](Br)C[C@@H]1NC(C)=O,0.000